Conformers (calculated, isolated molecules, atoms numbered as in the SMILES, hydrogens last, ±0.1 kcal/mol)

**O=C1OC[C@H](CCO)[C@@H]1CCO**

conformer	shape	relative energy (kcal/mol)
1	C4-C5-C6-C7 67°; C5-C6-C7-O8 -65°; C6-C7-O8-H20 -76°; C5-C9-C10-C11 -165°; C9-C10-C11-O12 -47°; hydrogen bond O12-H···O1 2.12 Å	0.00
2	C4-C5-C6-C7 61°; C5-C6-C7-O8 58°; C6-C7-O8-H20 176°; C5-C9-C10-C11 -165°; C9-C10-C11-O12 -46°; hydrogen bond O12-H···O1 2.12 Å	0.01
3	C4-C5-C6-C7 165°; C5-C6-C7-O8 62°; C6-C7-O8-H20 180°; C5-C9-C10-C11 -179°; C9-C10-C11-O12 78°; hydrogen bond O12-H···O1 1.98 Å	0.36
4	C4-C5-C6-C7 71°; C5-C6-C7-O8 -65°; C6-C7-O8-H20 -178°; C5-C9-C10-C11 177°; C9-C10-C11-O12 -66°	1.32
5	C4-C5-C6-C7 -47°; C5-C6-C7-O8 -70°; C6-C7-O8-H20 149°; C5-C9-C10-C11 66°; C9-C10-C11-O12 57°	1.56

**SC/N=C/CC1CC1**

conformer	shape	relative energy (kcal/mol)
1	H9-S1-C2-N3 -60°; S1-C2-N3-C4 -111°; N3-C4-C5-C6 -118°; C4-C5-C6-C7 -151°	0.00
2	H9-S1-C2-N3 59°; S1-C2-N3-C4 110°; N3-C4-C5-C6 -123°; C4-C5-C6-C7 -151°	0.04
3	H9-S1-C2-N3 -60°; S1-C2-N3-C4 -110°; N3-C4-C5-C6 -115°; C4-C5-C6-C7 147°	0.14
4	H9-S1-C2-N3 60°; S1-C2-N3-C4 113°; N3-C4-C5-C6 118°; C4-C5-C6-C7 -147°	0.14
5	H9-S1-C2-N3 -60°; S1-C2-N3-C4 -110°; N3-C4-C5-C6 4°; C4-C5-C6-C7 89°	0.51

19
SC/N=C/CC1CC1 conformer 1, 0.00 kcal/mol
S 2.9816 1.5510 -2.1722
C 2.2796 2.0129 -0.5668
N 1.8104 0.8539 0.1602
C 0.5531 0.7402 0.2971
C -0.0659 -0.4274 0.9940
C -0.9507 -1.2155 0.0595
C -2.1229 -1.9682 0.6153
C -2.3474 -0.7335 -0.2154
H 3.9428 0.7654 -1.6744
H 1.4822 2.7268 -0.8007
H 3.0423 2.5146 0.0226
H -0.1353 1.4865 -0.1196
H 0.7280 -1.0508 1.4029
H -0.6746 -0.0618 1.8265
H -0.4336 -1.6769 -0.7712
H -2.3703 -2.9229 0.1782
H -2.2976 -1.8950 1.6787
H -2.6763 0.1599 0.2957
H -2.7454 -0.8592 -1.2102

19
SC/N=C/CC1CC1 conformer 2, 0.04 kcal/mol
S 1.0957 -0.8500 -4.1409
C -0.0536 0.0546 -3.0703
N -0.2879 -0.6520 -1.8302
C 0.2040 -0.1348 -0.7802
C 0.0424 -0.7633 0.5657
C -0.6197 0.1792 1.5398
C -0.3075 0.0707 3.0026
C 0.2074 1.2411 2.2092
H 0.3493 -1.9563 -4.2285
H -0.9993 0.1783 -3.5909
H 0.4074 1.0379 -2.9266
H 0.7623 0.8096 -0.8171
H -0.5253 -1.6863 0.4541
H 1.0341 -1.0216 0.9502
H -1.6350 0.4552 1.2873
H 0.4052 -0.6841 3.3016
H -1.1032 0.2506 3.7088
H 1.2639 1.2640 1.9827
H -0.2402 2.2073 2.3828

19
SC/N=C/CC1CC1 conformer 3, 0.14 kcal/mol
S 0.0105 0.7687 -3.5783
C 1.1058 1.4735 -2.3179
N 1.2212 0.6002 -1.1706
C 0.6660 0.9950 -0.0989
C 0.6535 0.1589 1.1389
C -0.7567 -0.2571 1.4881
C -0.9859 -1.5887 2.1415
C -1.3832 -1.3736 0.7056
H 0.7319 -0.3400 -3.7757
H 0.6674 2.4477 -2.0760
H 2.0909 1.6253 -2.7503
H 0.1323 1.9535 -0.0566
H 1.0900 0.7226 1.9674
H 1.2706 -0.7222 0.9638
H -1.4166 0.5455 1.7907
H -1.7706 -1.6671 2.8781
H -0.1166 -2.1995 2.3355
H -2.4353 -1.3107 0.4756
H -0.7752 -1.8317 -0.0608

19
SC/N=C/CC1CC1 conformer 4, 0.14 kcal/mol
S -2.1205 1.2666 2.7793
C -1.7550 2.0780 1.2006
N -0.5071 1.6071 0.6419
C -0.5808 0.9304 -0.4298
C 0.6316 0.3481 -1.0797
C 0.5509 -1.1596 -1.1276
C 1.8146 -1.9613 -1.0137
C 0.8356 -1.9290 0.1291
H -1.0217 1.7017 3.4053
H -1.6870 3.1503 1.3635
H -2.6210 1.8672 0.5639
H -1.5491 0.7191 -0.9022
H 0.7295 0.7464 -2.0930
H 1.5064 0.6583 -0.5085
H -0.2163 -1.5646 -1.7744
H 2.7380 -1.4133 -0.8991
H 1.8943 -2.8726 -1.5856
H 1.0989 -1.3536 1.0048
H 0.2587 -2.8191 0.3252